Calculated reaction energies (gas phase, 298.15 K, from a machine-learned potential, ±0.6 kcal/mol):

reaction: heat of reaction (kcal/mol)
O=C(O)COCC(=O)O + chlorine, ClCl → O=C(O)COC(Cl)C(=O)O + hydrogen chloride, Cl: -27.5